# Computed heats of reaction (isolated molecules, 298.15 K, ±3 kJ/mol)

| reaction | heat of reaction (kJ/mol) |
| --- | --- |
| CC(C)C(C=O)=CC1CC=CCC1 → C=CC=C(C=O)C(C)C + 1,3-butadiene, C=CC=C | 149.8 |
| C=CC=C(C(F)F)C(O)OC → C=CC=C(C=O)C(F)F + methanol, CO | 30.1 |
| CC(O)C=C(C=O)C(N)=O → C=CC=C(C=O)C(N)=O + water, O | 40.2 |
| O=CC(=CCCO)C1CC1 → C=CC=C(C=O)C1CC1 + water, O | 15.5 |